**Enthalpies of isomers (computed, gas phase, 298.15 K)**

**C7H11FOS (±1.9 kJ/mol)**

isomer: ΔH relative to the lowest isomer listed (kJ/mol)
- O=C(CF)SCC1CCC1: 29.8
- C=C(C)CC(=S)OCCF: 48.4
- FCOC(=S)CC1CCC1: 66.2
- C=CCCSC(=O)CCF: 1.6
- C=CCCC(=O)SCCF: 0.0

**C15H25ClN2OS2Si (±1.3 kJ/mol)**

- CS[C@@H]1C[C@H]2SC[C@@](Cl)([Si](C)(C)C)C[C@@]2(Nc2ccoc2)N1: 1.1
- CS[C@@H]1C[C@@H]2SC[C@](Cl)([Si](C)(C)C)C[C@@]2(Nc2ccoc2)N1: 12.8
- CS[C@@H]1C[C@@H]2SC[C@](Cl)([Si](C)(C)C)C[C@]2(Nc2ccoc2)N1: 0.0
- CS[C@@H]1C[C@@H]2SC[C@@](Cl)([Si](C)(C)C)C[C@@]2(Nc2ccoc2)N1: 0.2

**C11H22O (±0.9 kJ/mol)**

- CC(C)[C@@H]1CO[C@H](C(C)(C)C)C1: 0.0
- CC(C)[C@@H]1CO[C@@H](C(C)(C)C)C1: 0.0

**C12H18O2 (±1 kJ/mol)**

- C=C[C@@H](CC(=O)O)C[C@@H](C=C)C(=C)C: 0.0
- C=C[C@@H](CC(=O)O)C[C@H](C=C)C(=C)C: 5.0